Conformers, computed (isolated molecules, atoms numbered as in the SMILES, hydrogens last, from a machine-learned potential, ±0.1 kcal/mol)

CN(C)CCN(C)c1nnco1

conformer  shape                                                                   energy above the lowest (kcal/mol)
1          C1-N2-C4-C5 79°; N2-C4-C5-N6 61°; C4-C5-N6-C7 63°; C5-N6-C8-N9 151°     0.00
2          C1-N2-C4-C5 -73°; N2-C4-C5-N6 -59°; C4-C5-N6-C7 86°; C5-N6-C8-N9 -9°    0.08
3          C1-N2-C4-C5 -73°; N2-C4-C5-N6 -61°; C4-C5-N6-C7 85°; C5-N6-C8-N9 160°   0.87
4          C1-N2-C4-C5 166°; N2-C4-C5-N6 -178°; C4-C5-N6-C7 71°; C5-N6-C8-N9 -10°  1.28
5          C1-N2-C4-C5 163°; N2-C4-C5-N6 -180°; C4-C5-N6-C7 71°; C5-N6-C8-N9 157°  1.34

CN(C)CCN1CCCC[C@@H]1C(N)=O

conformer  shape                                                                                                                                        energy above the lowest (kcal/mol)
1          C1-N2-C4-C5 80°; N2-C4-C5-N6 69°; C4-C5-N6-C7 83°; C10-C11-C12-N13 -112°; C11-C12-N13-H34 -177°; hydrogen bond N13-H···N2 2.20 Å             0.00
2          C1-N2-C4-C5 179°; N2-C4-C5-N6 46°; C4-C5-N6-C7 179°; C10-C11-C12-N13 84°; C11-C12-N13-H34 -171°; C5 on N6 equatorial; C12 on C11 axial       1.17
3          C1-N2-C4-C5 177°; N2-C4-C5-N6 -53°; C4-C5-N6-C7 153°; C10-C11-C12-N13 -151°; C11-C12-N13-H34 -174°; hydrogen bond N13-H···N2 2.09 Å          1.53
4          C1-N2-C4-C5 75°; N2-C4-C5-N6 -65°; C4-C5-N6-C7 108°; C10-C11-C12-N13 -86°; C11-C12-N13-H34 176°; C5 on N6 equatorial; C12 on C11 equatorial  2.88
5          C1-N2-C4-C5 -170°; N2-C4-C5-N6 -86°; C4-C5-N6-C7 -83°; C10-C11-C12-N13 79°; C11-C12-N13-H34 180°; C5 on N6 equatorial; C12 on C11 axial      2.97

CN(C)CCc1cc[nH]n1

conformer  shape                                                 energy above the lowest (kcal/mol)
1          C1-N2-C4-C5 66°; N2-C4-C5-C6 172°; C4-C5-C6-C7 -73°   0.00
2          C1-N2-C4-C5 73°; N2-C4-C5-C6 67°; C4-C5-C6-C7 -64°    0.09
3          C1-N2-C4-C5 -63°; N2-C4-C5-C6 -179°; C4-C5-C6-C7 85°  1.05
4          C1-N2-C4-C5 69°; N2-C4-C5-C6 -84°; C4-C5-C6-C7 136°   1.19
5          C1-N2-C4-C5 55°; N2-C4-C5-C6 65°; C4-C5-C6-C7 63°     1.56

CN(C)CN(C)[C@@](N)(O)[C@H]1COCC[C@H]1C(=O)c1nnon1

conformer  shape                                                                                                                                                                                               energy above the lowest (kcal/mol)
1          C1-N2-C4-N5 -170°; N2-C4-N5-C6 -94°; C4-N5-C7-N8 -102°; N5-C7-N8-H34 165°; N5-C7-O9-H36 -54°; C7 on C10 axial; C16 on C15 equatorial; hydrogen bond O9-H···N2 1.87 Å                                0.00
2          C1-N2-C4-N5 -125°; N2-C4-N5-C6 -68°; C4-N5-C7-N8 -84°; N5-C7-N8-H34 53°; N5-C7-O9-H36 55°; hydrogen bond O9-H···O17 2.00 Å                                                                          2.53
3          C1-N2-C4-N5 -70°; N2-C4-N5-C6 148°; C4-N5-C7-N8 -69°; N5-C7-N8-H34 -83°; N5-C7-O9-H36 -4°; C7 on C10 axial; C16 on C15 equatorial; hydrogen bond N8-H···O12 2.24 Å; hydrogen bond O9-H···N2 1.76 Å  2.81
4          C1-N2-C4-N5 -161°; N2-C4-N5-C6 56°; C4-N5-C7-N8 -77°; N5-C7-N8-H34 155°; N5-C7-O9-H36 156°; C7 on C10 axial; C16 on C15 equatorial; hydrogen bond O9-H···O12 1.91 Å                                 3.08
5          C1-N2-C4-N5 -174°; N2-C4-N5-C6 56°; C4-N5-C7-N8 -77°; N5-C7-N8-H34 171°; N5-C7-O9-H36 53°; C7 on C10 axial; C16 on C15 equatorial; hydrogen bond O9-H···O17 2.01 Å                                  4.00

CN(C)CN(C)[C@@H]1CC[C@@H]([N+](=O)[O-])CO1

conformer  shape                                                                                                                    energy above the lowest (kcal/mol)
1          C1-N2-C4-N5 70°; N2-C4-N5-C6 -164°; C4-N5-C7-C8 -166°; C9-C10-N11-O12 -161°; N5 on C7 equatorial; N11 on C10 equatorial  0.00
2          C1-N2-C4-N5 67°; N2-C4-N5-C6 -143°; C4-N5-C7-C8 -53°; C9-C10-N11-O12 -3°; N5 on C7 axial; N11 on C10 axial               1.22
3          C1-N2-C4-N5 -168°; N2-C4-N5-C6 72°; C4-N5-C7-C8 -171°; C9-C10-N11-O12 55°; N5 on C7 equatorial; N11 on C10 equatorial    2.80
4          C1-N2-C4-N5 78°; N2-C4-N5-C6 52°; C4-N5-C7-C8 -144°; C9-C10-N11-O12 60°; N5 on C7 equatorial; N11 on C10 equatorial      2.93
5          C1-N2-C4-N5 -169°; N2-C4-N5-C6 70°; C4-N5-C7-C8 -74°; C9-C10-N11-O12 63°; N5 on C7 equatorial; N11 on C10 equatorial     3.35

CN(C)CN(C)[C@@H]1OCC[C@@H]2S[C@H](NCc3c[nH]cn3)CC[C@@H]21

conformer  shape                                                                                                                                                                                                                      energy above the lowest (kcal/mol)
1          C1-N2-C4-N5 -68°; N2-C4-N5-C6 145°; C4-N5-C7-O8 -176°; S12-C13-N14-C15 167°; C13-N14-C15-C16 -53°; N5 on C7 equatorial; S12 on C11 equatorial; C22 on C23 axial; C10 on C11 axial; N14 on C13 axial; C7 on C23 equatorial  0.00
2          C1-N2-C4-N5 -65°; N2-C4-N5-C6 -107°; C4-N5-C7-O8 -57°; S12-C13-N14-C15 66°; C13-N14-C15-C16 163°; N5 on C7 equatorial; S12 on C11 equatorial; C22 on C23 axial; C10 on C11 axial; N14 on C13 axial; C7 on C23 equatorial   0.25
3          C1-N2-C4-N5 -71°; N2-C4-N5-C6 -74°; C4-N5-C7-O8 -62°; S12-C13-N14-C15 65°; C13-N14-C15-C16 76°                                                                                                                             3.49
4          C1-N2-C4-N5 -60°; N2-C4-N5-C6 102°; C4-N5-C7-O8 44°; S12-C13-N14-C15 78°; C13-N14-C15-C16 -87°; N5 on C7 equatorial; S12 on C11 equatorial; C22 on C23 axial; C10 on C11 axial; N14 on C13 axial; C7 on C23 equatorial     5.99
5          C1-N2-C4-N5 67°; N2-C4-N5-C6 -168°; C4-N5-C7-O8 176°; S12-C13-N14-C15 159°; C13-N14-C15-C16 169°; N5 on C7 equatorial; S12 on C11 equatorial; C22 on C23 axial; C10 on C11 axial; N14 on C13 axial; C7 on C23 equatorial   6.23